Calculated heats of reaction (isolated molecules, 298.15 K, ±3 kJ/mol)

reaction: type, ΔH (kJ/mol), ΔG (kJ/mol)
- CN(C)CC=CC1CC1 + ClCl -> CN(CCl)CC=CC1CC1 + Cl: chlorination of a saturated carbon, -141, -138
- CN(C)CC=CC1CC1 + Br -> CN(C)CC(Br)CC1CC1: addition of hydrogen bromide to the C=C bond, -73, -27
- CN(C)CC=CC1CC1 + Cl -> CN(C)CCC(Cl)C1CC1: addition of hydrogen chloride to the C=C bond, -70, -23
- CN(C)CC=CC1CC1 + C=CC=C -> CN(C)CC1CC=CCC1C1CC1: Diels-Alder reaction with 1,3-butadiene, -164, -99
- CN(C)CC=CC1CC1 + O -> CN(C)CCC(O)C1CC1: addition of water to the C=C bond, -57, -5
- CN(C)CC=CC1CC1 + [H][H] -> CC(C)C=CCN(C)C: opening of the three-membered ring with hydrogen, -158, -125
- CN(C)CC=CC1CC1 + O -> CN(C)CC(O)CC1CC1: addition of water to the C=C bond, -50, -1
- CN(C)CC=CC1CC1 + BrBr -> CN(C)CC(Br)C(Br)C1CC1: addition of bromine to the C=C bond, -126, -74
- CN(C)CC=CC=O + C -> C=O + CC=CCN(C)C: exchange of groups with methane, 54, 48
- CN(C)CC=CC=O + C#N -> CN(C)CC=CC(O)C#N: addition of hydrogen cyanide to the carbonyl group, -38, 9
- CN(C)CC=CC=O + C=CC=C -> CN(C)CC1CC=CCC1C=O: Diels-Alder reaction with 1,3-butadiene, -157, -89
- CN(C)CC=CC=O + O -> CN(C)CCC(O)C=O: addition of water to the C=C bond, -40, 11
- CN(C)CC=CC=O + ClCl -> CN(CCl)CC=CC=O + Cl: chlorination of a saturated carbon, -142, -139
- CN(C)CC=CC=O + ClCl -> CN(C)C(Cl)C=CC=O + Cl: chlorination of a saturated carbon, -140, -137
- CN(C)CC=CC=O + BrBr -> CN(C)CC(Br)C(Br)C=O: addition of bromine to the C=C bond, -108, -55
- CN(C)CC=CC=O + CO -> COC(O)C=CCN(C)C: addition of methanol to the carbonyl group, -38, 21